**Vibrations (calculated, gas phase, harmonic)**

NC(=O)c1onc2ccccc12, C8H6N2O2:

Harmonic vibrations (cm^-1): 62, 114, 138, 208, 218, 285, 326, 400, 444, 507, 535, 561, 568, 617, 634, 697, 745, 768, 768, 789, 862, 923, 958, 983, 995, 1002, 1054, 1099, 1158, 1175, 1230, 1278, 1367, 1381, 1437, 1483, 1492, 1564, 1605, 1630, 1695, 1759, 3190, 3203, 3222, 3230, 3609, 3749
Zero-point energy: 345.2 kJ/mol
Entropy at 298.15 K (vibrations below 60 cm^-1 counted as 60): 401.4 J/(mol K)
Rotational constants (GHz): 2.060, 0.747, 0.548

NC(=O)c1oncc1C(=O)c1nn[nH]c1[C@](O)(/C=N\O)[C@H]1CN1, C11H11N7O5:

Harmonic vibrations (cm^-1): 11, 23, 37, 52, 81, 98, 117, 132, 153, 164, 180, 195, 200, 226, 251, 262, 273, 291, 326, 356, 385, 405, 422, 453, 474, 490, 509, 519, 548, 585, 621, 644, 654, 680, 688, 699, 702, 713, 778, 785, 794, 815, 848, 884, 900, 903, 905, 912, 931, 935, 948, 969, 1010, 1028, 1078, 1097, 1105, 1134, 1139, 1144, 1162, 1196, 1228, 1242, 1261, 1265, 1284, 1295, 1319, 1331, 1346, 1361, 1390, 1417, 1424, 1473, 1498, 1509, 1511, 1587, 1606, 1631, 1681, 1715, 1771, 3141, 3191, 3195, 3241, 3290, 3506, 3531, 3535, 3550, 3700, 3831
Zero-point energy: 645.3 kJ/mol
Entropy at 298.15 K (vibrations below 60 cm^-1 counted as 60): 606.1 J/(mol K)
Rotational constants (GHz): 0.521, 0.162, 0.133

NC(=O)c1onnc1NC(=O)C(F)(F)F, C5H3F3N4O3:

Harmonic vibrations (cm^-1): 5, 13, 59, 78, 103, 170, 174, 223, 256, 285, 286, 313, 363, 420, 440, 515, 522, 558, 576, 648, 655, 679, 693, 704, 726, 776, 784, 803, 914, 996, 1100, 1128, 1152, 1225, 1234, 1282, 1319, 1368, 1428, 1486, 1548, 1630, 1695, 1751, 1816, 3525, 3602, 3741
Zero-point energy: 273.7 kJ/mol
Entropy at 298.15 K (vibrations below 60 cm^-1 counted as 60): 486.5 J/(mol K)
Rotational constants (GHz): 1.114, 0.357, 0.284

NC(=O)c1onnc1OCC(=O)c1nnn[nH]1, C6H5N7O4:

Harmonic vibrations (cm^-1): 15, 43, 66, 77, 108, 110, 152, 170, 196, 200, 239, 313, 317, 341, 391, 440, 518, 548, 561, 592, 641, 656, 688, 704, 710, 730, 741, 780, 797, 881, 1000, 1009, 1018, 1040, 1072, 1094, 1106, 1140, 1159, 1185, 1239, 1258, 1280, 1331, 1372, 1384, 1414, 1438, 1486, 1498, 1546, 1632, 1686, 1756, 1769, 3055, 3133, 3429, 3600, 3738
Zero-point energy: 374.4 kJ/mol
Entropy at 298.15 K (vibrations below 60 cm^-1 counted as 60): 509.4 J/(mol K)
Rotational constants (GHz): 0.820, 0.323, 0.234

NC(=O)c1onnc1S[C@H](C(=O)O)c1nnsn1, C6H4N6O4S2:

Harmonic vibrations (cm^-1): 18, 28, 51, 59, 68, 88, 105, 139, 157, 174, 182, 280, 286, 300, 320, 350, 407, 418, 465, 510, 549, 555, 560, 622, 628, 650, 658, 668, 680, 700, 753, 774, 790, 833, 877, 892, 958, 993, 1038, 1093, 1108, 1154, 1168, 1174, 1230, 1267, 1292, 1358, 1397, 1420, 1438, 1484, 1596, 1634, 1762, 1826, 3080, 3604, 3743, 3770
Zero-point energy: 336.0 kJ/mol
Entropy at 298.15 K (vibrations below 60 cm^-1 counted as 60): 551.1 J/(mol K)
Rotational constants (GHz): 0.469, 0.312, 0.257

NC(=O)c1sccc1Cl, C5H4ClNOS:

Harmonic vibrations (cm^-1): 53, 145, 191, 206, 232, 267, 358, 448, 463, 484, 565, 628, 637, 704, 733, 774, 856, 898, 921, 1078, 1111, 1123, 1199, 1386, 1396, 1470, 1552, 1627, 1737, 3232, 3254, 3599, 3741
Zero-point energy: 221.7 kJ/mol
Entropy at 298.15 K (vibrations below 60 cm^-1 counted as 60): 386.0 J/(mol K)
Rotational constants (GHz): 1.434, 1.319, 0.687